Heats of reaction, computed (gas phase, 298.15 K, machine-learned potential, ±4 kJ/mol)

reaction: reaction enthalpy (kJ/mol), ΔG (kJ/mol)
CC(=O)COC(F)(F)F + CCO (ethanol) ⇌ O=C(CCO)COC(F)(F)F + C (methane): -17, -5
O=C(COC(F)(F)F)CC(O)Cl + Cl (hydrogen chloride) ⇌ O=C(CCO)COC(F)(F)F + ClCl (chlorine): 138, 133
O=CCC(=O)COC(F)(F)F + [H][H] (hydrogen) ⇌ O=C(CCO)COC(F)(F)F: -84, -47
CN=C(CCO)COC(F)(F)F + O (water) ⇌ O=C(CCO)COC(F)(F)F + CN (methylamine): 2, -7
ClCSc1ccc2ccc(-c3ccccc3)nc2c1 + Cl (hydrogen chloride) ⇌ CSc1ccc2ccc(-c3ccccc3)nc2c1 + ClCl (chlorine): 105, 102
CSc1ccc2ccc(-c3ccc([N+](=O)[O-])cc3)nc2c1 + O (water) ⇌ CSc1ccc2ccc(-c3ccccc3)nc2c1 + O[N+](=O)[O-] (nitric acid): 122, 116
CSc1ccc2ccc(-c3ccccc3)nc2c1Cl + Cl (hydrogen chloride) ⇌ CSc1ccc2ccc(-c3ccccc3)nc2c1 + ClCl (chlorine): 104, 102
CSc1cc(Cl)c2ccc(-c3ccccc3)nc2c1 + Cl (hydrogen chloride) ⇌ CSc1ccc2ccc(-c3ccccc3)nc2c1 + ClCl (chlorine): 116, 114